**Calculated geometry (gas phase, Å, at the energy minimum)**

COC(=O)c1onc(OC)c1/N=C\c1ccsc1F, C11H9FN2O4S

28
COC(=O)c1onc(OC)c1/N=C\c1ccsc1F C11H9FN2O4S
C -1.767 3.278 -1.788
O -1.543 1.862 -1.795
C -0.430 1.485 -1.165
O 0.350 2.235 -0.633
C -0.254 0.027 -1.184
O -1.196 -0.741 -1.779
N -0.811 -2.074 -1.682
C 0.342 -2.065 -1.063
O 1.039 -3.159 -0.779
C 0.453 -4.375 -1.252
C 0.757 -0.747 -0.695
N 1.988 -0.425 -0.143
C 2.080 0.222 0.955
C 1.023 0.626 1.881
C -0.281 0.058 2.075
C -1.003 0.695 3.033
S -0.145 2.011 3.742
C 1.202 1.670 2.742
F 2.289 2.424 2.831
H -1.862 3.636 -0.766
H -2.689 3.426 -2.337
H -0.941 3.792 -2.272
H -0.523 -4.527 -0.796
H 0.341 -4.343 -2.334
H 1.139 -5.162 -0.961
H 3.086 0.509 1.248
H -0.651 -0.800 1.538
H -1.994 0.462 3.380

Rotational constants (GHz): 0.463, 0.262, 0.204

CC(=N)N, C2H6N2

10
CC(=N)N C2H6N2
C -0.656 -0.709 0.553
C 0.113 0.180 -0.384
N 0.123 0.115 -1.659
N 0.822 1.183 0.244
H -1.225 -1.450 0.000
H 0.025 -1.227 1.229
H -1.338 -0.115 1.159
H -0.492 -0.627 -1.975
H 1.139 1.002 1.179
H 1.489 1.649 -0.347

Rotational constants (GHz): 10.336, 9.259, 5.054

c1coc(C[SiH2]C2CCC2)c1, C9H14OSi

25
c1coc(C[SiH2]C2CCC2)c1 C9H14OSi
C 2.789 -0.746 1.593
C 1.842 -0.130 2.338
O 0.604 -0.603 2.021
C 0.771 -1.546 1.048
C -0.470 -2.144 0.499
Si -1.236 -1.061 -0.844
C -1.402 0.710 -0.291
C -1.916 1.666 -1.408
C -0.455 2.092 -1.669
C -0.067 1.516 -0.291
C 2.090 -1.671 0.749
H 3.849 -0.573 1.640
H 1.876 0.620 3.106
H -0.246 -3.124 0.077
H -1.192 -2.292 1.304
H -2.563 -1.613 -1.205
H -0.366 -1.123 -2.042
H -1.961 0.742 0.646
H -2.507 2.480 -0.990
H -2.467 1.231 -2.242
H -0.012 1.516 -2.479
H -0.265 3.148 -1.844
H 0.869 0.964 -0.222
H -0.075 2.280 0.485
H 2.511 -2.341 0.020

Rotational constants (GHz): 1.615, 0.682, 0.558

CC(C)(C)[C@H](Cl)CCB(O)O, C7H16BClO2

27
CC(C)(C)[C@H](Cl)CCB(O)O C7H16BClO2
C 2.105 -1.055 0.676
C 1.578 0.370 0.530
C 2.260 1.275 1.556
C 1.919 0.899 -0.867
C 0.051 0.444 0.711
Cl -0.416 -0.060 2.388
C -0.778 -0.361 -0.276
C -2.278 -0.107 -0.168
B -3.138 -0.812 -1.282
O -4.501 -0.923 -1.218
O -2.522 -1.327 -2.382
H 3.189 -1.056 0.551
H 1.684 -1.718 -0.079
H 1.875 -1.459 1.660
H 3.336 1.288 1.379
H 1.891 2.299 1.475
H 2.084 0.929 2.572
H 1.462 1.874 -1.043
H 1.594 0.220 -1.654
H 2.999 1.016 -0.956
H -0.244 1.494 0.663
H -0.570 -1.423 -0.139
H -0.451 -0.106 -1.283
H -2.468 0.971 -0.234
H -2.637 -0.401 0.822
H -4.870 -0.555 -0.415
H -3.153 -1.717 -2.990

Rotational constants (GHz): 1.525, 0.455, 0.388

CN(C)[C@](N)(C#N)Cc1ccc(Cl)cc1, C11H14ClN3

29
CN(C)[C@](N)(C#N)Cc1ccc(Cl)cc1 C11H14ClN3
C -2.342 0.427 2.133
N -2.088 1.107 0.869
C -3.167 0.841 -0.069
C -0.748 0.861 0.337
N 0.203 1.380 1.302
C -0.646 1.600 -0.955
N -0.507 2.167 -1.954
C -0.429 -0.630 0.071
C 0.964 -0.876 -0.438
C 1.255 -0.803 -1.801
C 2.548 -1.002 -2.269
C 3.562 -1.279 -1.361
Cl 5.175 -1.530 -1.936
C 3.301 -1.364 -0.001
C 2.002 -1.163 0.451
H -2.541 -0.646 2.005
H -1.496 0.555 2.800
H -3.223 0.877 2.587
H -4.098 1.177 0.384
H -3.278 -0.226 -0.308
H -3.019 1.395 -0.992
H 0.023 2.366 1.444
H 1.148 1.274 0.956
H -1.161 -1.015 -0.639
H -0.567 -1.148 1.019
H 0.467 -0.582 -2.508
H 2.771 -0.944 -3.324
H 4.100 -1.588 0.689
H 1.791 -1.231 1.510

Rotational constants (GHz): 1.368, 0.251, 0.232

CC(=O)Cc1nsc(OC(F)(F)F)n1, C6H5F3N2O2S

19
CC(=O)Cc1nsc(OC(F)(F)F)n1 C6H5F3N2O2S
C 0.895 -1.458 -2.976
C 0.641 -0.376 -1.961
O -0.136 0.529 -2.151
C 1.439 -0.486 -0.667
C 0.975 0.495 0.350
N 1.661 1.581 0.607
S 0.828 2.461 1.731
C -0.411 1.277 1.790
O -1.463 1.460 2.619
C -2.475 0.529 2.605
F -2.051 -0.665 2.978
F -3.041 0.433 1.418
F -3.369 0.955 3.475
N -0.212 0.271 1.005
H 0.373 -1.227 -3.898
H 1.964 -1.559 -3.163
H 0.543 -2.412 -2.583
H 2.489 -0.306 -0.898
H 1.350 -1.502 -0.280

Rotational constants (GHz): 0.968, 0.378, 0.304